Calculated bond lengths and angles (isolated molecules, atoms numbered as in the SMILES, hydrogens last):

N#C[C@H]1CCNCS1:

| bond | length (Å) |
| --- | --- |
| N1#C2 | 1.157 |
| C2-C3 | 1.466 |
| C3-C4 | 1.533 |
| C4-C5 | 1.527 |
| C5-N6 | 1.458 |
| N6-C7 | 1.435 |
| C7-S8 | 1.835 |
| S8-C3 | 1.820 |

| angle | value (degrees) |
| --- | --- |
| N1-C2-C3 | 177.3 |
| C2-C3-C4 | 110.7 |
| C2-C3-S8 | 110.4 |
| C4-C3-S8 | 111.5 |
| C3-C4-C5 | 112.5 |
| C4-C5-N6 | 114.9 |
| C5-N6-C7 | 113.1 |
| N6-C7-S8 | 115.2 |
| C7-S8-C3 | 96.0 |

O[C@@H](C(F)F)[C@H](O)C[C@H]1CO1:

| bond | length (Å) |
| --- | --- |
| O1-C2 | 1.408 |
| C2-C3 | 1.514 |
| C3-F4 | 1.353 |
| C3-F5 | 1.370 |
| C2-C6 | 1.536 |
| C6-O7 | 1.421 |
| C6-C8 | 1.521 |
| C8-C9 | 1.499 |
| C9-C10 | 1.460 |
| C10-O11 | 1.434 |
| O11-C9 | 1.447 |

| angle | value (degrees) |
| --- | --- |
| O1-C2-C3 | 105.0 |
| O1-C2-C6 | 113.0 |
| C3-C2-C6 | 112.2 |
| C2-C3-F4 | 111.0 |
| C2-C3-F5 | 109.8 |
| F4-C3-F5 | 106.5 |
| C2-C6-O7 | 110.6 |
| C2-C6-C8 | 112.0 |
| O7-C6-C8 | 106.4 |
| C6-C8-C9 | 113.1 |
| C8-C9-C10 | 121.2 |
| C8-C9-O11 | 115.5 |
| C10-C9-O11 | 59.1 |
| C9-C10-O11 | 60.0 |

CN(C)[C@H]1C[C@H](S)C(=O)O1:

| bond | length (Å) |
| --- | --- |
| C1-N2 | 1.456 |
| N2-C3 | 1.458 |
| N2-C4 | 1.415 |
| C4-C5 | 1.525 |
| C5-C6 | 1.520 |
| C6-S7 | 1.820 |
| C6-C8 | 1.519 |
| C8=O9 | 1.198 |
| C8-O10 | 1.345 |
| O10-C4 | 1.474 |

| angle | value (degrees) |
| --- | --- |
| C1-N2-C3 | 110.4 |
| C1-N2-C4 | 115.5 |
| C3-N2-C4 | 112.2 |
| N2-C4-C5 | 116.2 |
| N2-C4-O10 | 111.9 |
| C5-C4-O10 | 104.1 |
| C4-C5-C6 | 103.0 |
| C5-C6-S7 | 109.7 |
| C5-C6-C8 | 103.0 |
| S7-C6-C8 | 108.6 |
| C6-C8-O9 | 126.7 |
| C6-C8-O10 | 109.7 |
| O9-C8-O10 | 123.6 |
| C8-O10-C4 | 110.9 |

CN(C)[C@H]1C[C@@H](S)C(=O)O1:

| bond | length (Å) |
| --- | --- |
| C1-N2 | 1.458 |
| N2-C3 | 1.457 |
| N2-C4 | 1.413 |
| C4-C5 | 1.523 |
| C5-C6 | 1.521 |
| C6-S7 | 1.804 |
| C6-C8 | 1.522 |
| C8=O9 | 1.197 |
| C8-O10 | 1.344 |
| O10-C4 | 1.477 |

| angle | value (degrees) |
| --- | --- |
| C1-N2-C3 | 110.5 |
| C1-N2-C4 | 112.3 |
| C3-N2-C4 | 115.5 |
| N2-C4-C5 | 116.4 |
| N2-C4-O10 | 111.8 |
| C5-C4-O10 | 104.2 |
| C4-C5-C6 | 102.4 |
| C5-C6-S7 | 114.2 |
| C5-C6-C8 | 102.9 |
| S7-C6-C8 | 112.7 |
| C6-C8-O9 | 127.2 |
| C6-C8-O10 | 109.2 |
| O9-C8-O10 | 123.6 |
| C8-O10-C4 | 110.9 |

O=C[C@H]1C[C@@H]1/C=C/C(F)(F)F:

| bond | length (Å) |
| --- | --- |
| O1=C2 | 1.210 |
| C2-C3 | 1.479 |
| C3-C4 | 1.506 |
| C4-C5 | 1.491 |
| C5-C6 | 1.467 |
| C6=C7 | 1.331 |
| C7-C8 | 1.488 |
| C8-F9 | 1.336 |
| C8-F10 | 1.341 |
| C8-F11 | 1.341 |
| C5-C3 | 1.529 |

| angle | value (degrees) |
| --- | --- |
| O1-C2-C3 | 123.2 |
| C2-C3-C4 | 117.5 |
| C2-C3-C5 | 115.6 |
| C4-C3-C5 | 58.8 |
| C3-C4-C5 | 61.4 |
| C4-C5-C6 | 119.9 |
| C4-C5-C3 | 59.8 |
| C6-C5-C3 | 117.8 |
| C5-C6-C7 | 123.5 |
| C6-C7-C8 | 122.9 |
| C7-C8-F9 | 112.9 |
| C7-C8-F10 | 111.2 |
| C7-C8-F11 | 111.3 |
| F9-C8-F10 | 107.2 |